**Bonds broken and formed, calculated (gas phase, 298.15 K, bond dissociation enthalpies in kcal/mol, machine-learned potential, ±0.5 kcal/mol)**

CCC(Br)NC(C)=O + S → CS + CCC(Br)NC=O
Broken: C-C in CCC(Br)NC(C)=O 89.6, S-H in S 90.9
Formed: C-S in CS 74.4, C-H in CCC(Br)NC=O 94.1
ΔH = 180.5 - 168.5 = 12.0 kcal/mol

COCC(OC)C(=O)NCC(C)=O + CCl → CC(=O)CNC(C)=O + COCC(Cl)OC
Broken: C-C in COCC(OC)C(=O)NCC(C)=O 85.2, C-Cl in CCl 83.6
Formed: C-C in CC(=O)CNC(C)=O 89.2, C-Cl in COCC(Cl)OC 84.0
ΔH = 168.8 - 173.2 = -4.4 kcal/mol